Calculated vibrations (gas phase, harmonic)

C=C[C@H]1CC[C@@H](CO)OC1, C8H14O2

Harmonic vibrations (cm^-1): 65, 70, 128, 172, 224, 241, 323, 331, 371, 406, 438, 463, 487, 554, 687, 707, 817, 838, 888, 913, 938, 953, 968, 1017, 1028, 1054, 1087, 1093, 1108, 1133, 1150, 1185, 1225, 1232, 1258, 1289, 1306, 1320, 1331, 1357, 1364, 1380, 1392, 1404, 1415, 1451, 1470, 1486, 1495, 1505, 1508, 1691, 2974, 2989, 3012, 3025, 3040, 3044, 3085, 3092, 3105, 3108, 3139, 3161, 3233, 3817
Zero-point energy: 559.5 kJ/mol
Entropy at 298.15 K (vibrations below 60 cm^-1 counted as 60): 410.5 J/(mol K)
Rotational constants (GHz): 2.764, 0.760, 0.707

C=C[C@H]1CC[C@H](CO[C@]2(Br)CC[C@H](CCO)N2)C[C@H](C)N1, C16H29BrN2O2

Harmonic vibrations (cm^-1): 10, 20, 30, 45, 58, 67, 84, 98, 106, 115, 127, 141, 161, 179, 202, 229, 242, 260, 274, 289, 293, 305, 317, 325, 344, 370, 397, 418, 437, 450, 490, 504, 515, 539, 562, 656, 664, 675, 694, 754, 761, 796, 816, 851, 872, 880, 883, 888, 914, 925, 940, 955, 966, 974, 985, 994, 1005, 1023, 1028, 1050, 1063, 1072, 1085, 1092, 1097, 1116, 1125, 1154, 1162, 1165, 1176, 1185, 1199, 1221, 1228, 1242, 1252, 1268, 1272, 1278, 1292, 1313, 1318, 1320, 1326, 1332, 1338, 1344, 1347, 1356, 1371, 1382, 1386, 1390, 1401, 1404, 1412, 1417, 1422, 1425, 1432, 1464, 1472, 1478, 1479, 1491, 1492, 1494, 1506, 1507, 1508, 1517, 1517, 1522, 1683, 2944, 3006, 3014, 3019, 3025, 3029, 3031, 3031, 3034, 3038, 3042, 3047, 3069, 3073, 3081, 3084, 3085, 3090, 3099, 3105, 3122, 3129, 3136, 3154, 3161, 3230, 3510, 3587, 3837
Zero-point energy: 1166.8 kJ/mol
Entropy at 298.15 K (vibrations below 60 cm^-1 counted as 60): 672.8 J/(mol K)
Rotational constants (GHz): 0.429, 0.103, 0.092

C=C[C@H]1CC[C@H](CO[C@]2(Br)CC[C@@H](CCO)N2)C[C@H](C)N1, C16H29BrN2O2

Harmonic vibrations (cm^-1): 12, 28, 34, 44, 59, 70, 93, 103, 116, 123, 140, 145, 163, 187, 212, 228, 235, 255, 260, 283, 292, 298, 319, 329, 367, 405, 412, 412, 445, 476, 489, 495, 519, 522, 578, 590, 628, 655, 673, 728, 742, 823, 833, 849, 858, 864, 893, 913, 915, 936, 949, 953, 964, 981, 998, 1001, 1009, 1017, 1019, 1027, 1059, 1077, 1079, 1094, 1099, 1118, 1120, 1129, 1148, 1152, 1172, 1177, 1207, 1222, 1226, 1232, 1248, 1257, 1263, 1271, 1279, 1290, 1300, 1314, 1319, 1324, 1334, 1342, 1344, 1356, 1363, 1372, 1381, 1388, 1394, 1401, 1412, 1414, 1416, 1429, 1436, 1460, 1472, 1479, 1481, 1486, 1488, 1496, 1499, 1502, 1503, 1512, 1522, 1528, 1689, 2994, 2999, 3003, 3014, 3015, 3016, 3022, 3024, 3027, 3029, 3033, 3048, 3054, 3058, 3062, 3066, 3076, 3092, 3096, 3103, 3128, 3140, 3149, 3158, 3158, 3250, 3536, 3592, 3858
Zero-point energy: 1165.4 kJ/mol
Entropy at 298.15 K (vibrations below 60 cm^-1 counted as 60): 667.8 J/(mol K)
Rotational constants (GHz): 0.605, 0.095, 0.087

C=C[C@H]1CC[C@H](Cl)[C@@H]2CCC[C@]12[Si](C)(C)C, C14H25ClSi

Harmonic vibrations (cm^-1): 57, 74, 79, 88, 118, 134, 143, 164, 186, 191, 198, 210, 221, 224, 232, 236, 249, 273, 288, 297, 354, 366, 395, 452, 506, 526, 578, 632, 649, 659, 680, 690, 696, 705, 763, 769, 778, 803, 832, 857, 860, 863, 884, 899, 928, 934, 941, 965, 984, 1006, 1026, 1032, 1048, 1063, 1080, 1090, 1112, 1169, 1172, 1207, 1215, 1237, 1256, 1264, 1279, 1288, 1289, 1296, 1306, 1311, 1320, 1327, 1329, 1343, 1353, 1366, 1378, 1386, 1404, 1458, 1460, 1461, 1463, 1471, 1474, 1479, 1492, 1493, 1499, 1508, 1524, 1689, 3004, 3023, 3024, 3026, 3029, 3046, 3051, 3055, 3058, 3072, 3074, 3088, 3089, 3100, 3100, 3104, 3106, 3108, 3109, 3115, 3122, 3123, 3133, 3142, 3231
Zero-point energy: 946.0 kJ/mol
Entropy at 298.15 K (vibrations below 60 cm^-1 counted as 60): 574.5 J/(mol K)
Rotational constants (GHz): 0.550, 0.360, 0.321